**Conformers, computed (gas phase, atoms numbered as in the SMILES, hydrogens last, ±0.4 kJ/mol)**

O=[N+]([O-])C1=C[C@H](c2ccco2)C1:

conformer: shape, relative energy (kJ/mol)
- 1: O1-N2-C4-C5 -178°; C5-C6-C7-C8 135°, 0.0
- 2: O1-N2-C4-C5 -178°; C5-C6-C7-C8 -5°, 0.1

O=[N+]([O-])[C@H]1C=C(Cc2ccccc2)C1:

- 1: O1-N2-C4-C5 145°; C5-C6-C7-C8 121°; C6-C7-C8-C9 140°, 0.0
- 2: O1-N2-C4-C5 140°; C5-C6-C7-C8 1°; C6-C7-C8-C9 -99°, 0.2
- 3: O1-N2-C4-C5 -178°; C5-C6-C7-C8 125°; C6-C7-C8-C9 -70°, 1.7
- 4: O1-N2-C4-C5 170°; C5-C6-C7-C8 -122°; C6-C7-C8-C9 78°, 1.8

O=[N+]([O-])[C@H]1C=C(c2ccccc2)C1:

- 1: O1-N2-C4-C5 -37°; C5-C6-C7-C8 179°, 0.0
- 2: O1-N2-C4-C5 11°; C5-C6-C7-C8 0°, 0.1

O=[N+]([O-])c1ccc(C2=C[C@H](C3CC3)C2)cc1:

- 1: O1-N2-C4-C5 -180°; C6-C7-C8-C9 -179°; C9-C10-C11-C12 95°, 0.0
- 2: O1-N2-C4-C5 1°; C6-C7-C8-C9 -180°; C9-C10-C11-C12 40°, 0.4
- 3: O1-N2-C4-C5 178°; C6-C7-C8-C9 -2°; C9-C10-C11-C12 -69°, 3.0

O=[N+]([O-])c1ccc(C2=C[C@H](OC(F)(F)F)C2)cc1:

- 1: O1-N2-C4-C5 0°; C6-C7-C8-C9 -1°; C9-C10-O11-C12 173°; C10-O11-C12-F13 176°, 0.0
- 2: O1-N2-C4-C5 2°; C6-C7-C8-C9 180°; C9-C10-O11-C12 87°; C10-O11-C12-F13 -176°, 0.4
- 3: O1-N2-C4-C5 -180°; C6-C7-C8-C9 -1°; C9-C10-O11-C12 -28°; C10-O11-C12-F13 -174°, 6.0
- 4: O1-N2-C4-C5 -1°; C6-C7-C8-C9 -179°; C9-C10-O11-C12 -68°; C10-O11-C12-F13 164°, 11.2

O=[N+]([O-])c1ccc([C@H]2C=C(S)C2)cc1:

- 1: O1-N2-C4-C5 -1°; C6-C7-C8-C9 -38°; C9-C10-S11-H19 -1°, 0.0
- 2: O1-N2-C4-C5 -2°; C6-C7-C8-C9 -38°; C9-C10-S11-H19 170°, 0.2